Distorted molecules: calculated positions (Å), displacements from the relaxed shape (Å), forces (eV/Å, ±0.009) and work on the way back, half of force times distance (eV); atoms in the order of the SMILES, hydrogens last

O=C=C(C[C@H]1CO1)C(=O)O:

atom x y z dx dy dz Fx Fy Fz work
O1 -1.366 -2.293 1.061 0.000 0.000 0.000 0.112 0.064 -0.063 0.000
C2 -0.556 -1.599 0.629 0.000 0.000 0.000 -0.168 -0.076 0.090 0.000
C3 0.402 -0.816 0.138 0.000 0.000 0.000 0.064 0.025 -0.024 0.000
C4 0.813 0.456 0.829 0.000 0.000 0.000 -0.355 -0.113 0.136 0.000
C5 -0.279 1.494 0.873 0.000 0.000 0.000 -1.673 -0.612 0.187 0.000
C6 -1.345 1.560 -0.117 0.000 0.000 0.000 -0.456 -0.646 1.270 0.000
O7 -1.713 0.950 1.214 -0.130 -0.048 0.031 2.634 1.373 -1.673 0.230
C8 1.003 -1.198 -1.130 0.000 0.000 0.000 -0.020 -0.055 -0.001 0.000
O9 1.849 -0.561 -1.710 0.000 0.000 0.000 0.015 0.027 -0.003 0.000
O10 0.508 -2.363 -1.612 0.000 0.000 0.000 0.026 0.016 -0.017 0.000
H11 1.140 0.255 1.849 0.000 0.000 0.000 0.025 0.004 -0.008 0.000
H12 1.670 0.845 0.280 0.000 0.000 0.000 -0.010 0.060 -0.030 0.000
H13 -0.021 2.406 1.401 0.000 0.000 0.000 -0.228 -0.113 0.114 0.000
H14 -1.844 2.501 -0.299 0.000 0.000 0.000 0.032 -0.005 -0.018 0.000
H15 -1.359 0.842 -0.928 0.000 0.000 0.000 0.018 0.043 0.013 0.000
H16 0.967 -2.527 -2.445 0.000 0.000 0.000 -0.016 0.008 0.029 0.000

Sum of the work: 0.230 eV. Energy above the relaxed shape: 0.261 eV

N#Cc1ccc([C@H](C[N+](=O)[O-])C(=O)O)cc1:

atom x y z dx dy dz Fx Fy Fz work
N1 2.590 -1.097 -4.836 -0.041 -0.022 0.016 4.840 -2.509 -7.783 0.134
C2 2.001 -0.826 -3.959 -0.085 -0.027 -0.090 -4.985 3.430 8.937 0.237
C3 1.384 -0.390 -2.689 -0.027 0.068 -0.039 -0.282 -3.357 0.331 0.117
C4 1.455 0.886 -2.201 0.038 0.025 -0.004 -3.969 -2.151 3.645 0.110
C5 0.668 1.273 -1.024 -0.094 0.089 -0.007 2.158 -26.452 -9.201 1.246
C6 0.142 0.153 -0.229 0.040 -0.050 0.052 1.083 2.851 -3.671 0.145
C7 -0.652 0.721 0.903 -0.068 0.156 -0.119 2.276 -11.606 3.025 1.163
C8 0.133 -0.014 2.253 -0.027 0.058 0.075 1.054 -3.052 -2.590 0.200
N9 -0.419 0.242 3.545 -0.020 -0.101 0.038 0.271 0.246 -0.489 0.024
O10 -1.357 0.960 3.580 -0.042 -0.191 0.058 -2.969 2.145 0.250 0.135
O11 0.119 -0.233 4.494 -0.001 -0.073 0.008 1.236 -1.233 1.740 -0.051
C12 -2.004 0.197 0.992 0.013 0.121 -0.003 -2.721 -3.447 0.517 0.227
O13 -2.348 -0.980 1.342 0.022 0.026 -0.040 1.331 4.198 -1.401 -0.097
O14 -2.904 1.089 0.511 -0.070 0.115 0.078 2.080 0.004 0.531 0.052
C15 0.255 -1.238 -0.703 0.158 -0.123 0.040 1.630 7.368 -0.978 0.344
C16 0.791 -1.491 -1.904 0.044 -0.044 0.018 0.889 1.377 -1.471 0.024
H17 1.933 1.528 -2.759 0.004 -0.094 0.009 2.354 3.691 -2.645 0.181
H18 0.647 2.011 -0.719 -0.115 -0.197 -0.052 -0.748 22.448 8.776 2.396
H19 -0.566 1.626 1.068 0.028 -0.021 -0.064 0.627 8.797 0.864 0.111
H20 1.214 0.243 2.373 0.008 0.024 0.177 -0.866 -0.023 -0.647 0.061
H21 0.085 -1.245 2.197 -0.002 -0.089 0.036 0.092 3.264 -0.324 0.151
H22 -3.614 0.513 0.357 0.103 -0.069 -0.064 -2.387 -0.824 -0.315 0.084
H23 -0.301 -1.754 -0.126 0.128 0.125 0.061 -3.261 -4.949 3.472 0.412
H24 0.735 -2.501 -2.254 -0.008 -0.036 0.029 0.268 -0.214 -0.571 0.005

Sum of the work: 7.411 eV. Energy above the relaxed shape: 6.654 eV

CS[C@@H]1C=C[C@H](C(=O)O)C=C1:

atom x y z dx dy dz Fx Fy Fz work
C1 1.831 -0.188 1.566 0.052 0.072 0.011 -2.293 -3.424 -1.385 0.190
S2 1.039 1.176 2.267 0.029 0.014 -0.078 -0.515 1.666 1.869 0.069
C3 -0.454 1.534 1.179 -0.070 0.072 -0.012 0.914 -2.707 0.981 0.135
C4 -1.268 0.269 1.175 0.028 -0.013 0.018 -2.098 -1.213 -1.077 0.031
C5 -1.520 -0.524 0.071 -0.037 -0.052 -0.002 4.286 5.505 0.246 0.223
C6 -0.804 -0.162 -1.288 0.018 0.020 -0.039 -2.359 -0.274 -0.494 0.014
C7 0.109 -1.276 -1.678 0.052 0.079 -0.038 -12.323 -1.568 0.329 0.389
O8 1.201 -1.308 -1.703 -0.054 0.036 0.021 12.428 0.001 -0.376 0.339
O9 -0.686 -2.393 -1.930 -0.004 0.064 -0.045 1.514 -1.905 -0.267 0.058
C10 -0.021 1.071 -1.308 0.018 -0.024 -0.063 0.209 3.363 4.974 0.195
C11 0.141 1.853 -0.082 0.010 0.009 0.074 -1.907 -3.783 -6.081 0.252
H12 2.659 -0.535 2.155 -0.019 -0.061 0.028 0.570 0.497 0.142 0.019
H13 2.035 0.015 0.518 -0.014 0.054 -0.006 0.590 -0.200 -0.016 0.009
H14 1.119 -1.155 1.562 -0.002 -0.030 -0.022 1.271 2.028 -0.042 0.031
H15 -0.934 2.338 1.701 -0.048 0.028 0.041 -0.188 0.408 0.175 -0.014
H16 -1.855 0.005 2.088 -0.061 -0.021 0.005 0.821 0.405 -0.644 0.031
H17 -2.147 -1.296 0.072 -0.011 0.037 -0.040 -2.283 -3.072 0.123 0.047
H18 -1.625 -0.096 -2.102 -0.022 0.040 -0.086 1.136 -0.270 1.157 0.068
H19 -0.052 -3.193 -2.032 0.005 -0.032 0.069 -1.496 2.033 0.161 0.031
H20 0.397 1.444 -2.236 -0.002 0.041 -0.051 0.125 -0.144 0.189 0.008
H21 0.652 2.712 -0.227 -0.054 -0.046 -0.015 1.598 2.654 0.040 0.104

Sum of the work: 2.229 eV. Energy above the relaxed shape: 2.232 eV

C[S@@](=O)CC[S@](C)=O:

atom x y z dx dy dz Fx Fy Fz work
C1 -0.410 0.019 3.326 0.000 0.000 0.000 -0.014 0.041 -0.033 0.000
S2 0.810 -0.018 2.012 0.000 0.000 0.000 0.013 0.002 0.030 0.000
O3 1.356 -1.396 1.965 0.000 0.000 0.000 0.005 -0.013 -0.018 0.000
C4 -0.373 0.100 0.653 0.000 0.000 0.000 -0.025 0.015 0.026 0.000
C5 0.373 -0.094 -0.652 0.000 0.000 0.000 -0.109 0.178 0.057 0.000
S6 -0.810 0.019 -2.011 0.000 0.000 0.000 -1.523 3.745 0.100 0.000
C7 0.409 -0.024 -3.326 0.000 0.000 0.000 -0.077 0.193 -0.072 0.000
O8 -1.408 1.537 -1.965 -0.055 0.138 0.003 1.810 -4.078 -0.097 0.331
H9 0.131 -0.083 4.262 0.000 0.000 0.000 0.014 -0.001 0.016 0.000
H10 -1.093 -0.817 3.193 0.000 0.000 0.000 -0.008 -0.016 -0.001 0.000
H11 -0.940 0.971 3.302 0.000 0.000 0.000 0.007 -0.016 -0.001 0.000
H12 -1.119 -0.683 0.803 0.000 0.000 0.000 0.006 0.006 -0.001 0.000
H13 -0.848 1.081 0.687 0.000 0.000 0.000 0.005 -0.015 -0.024 0.000
H14 1.118 0.689 -0.804 0.000 0.000 0.000 -0.011 0.001 -0.006 0.000
H15 0.851 -1.074 -0.686 0.000 0.000 0.000 -0.036 -0.011 -0.043 0.000
H16 1.093 0.813 -3.197 0.000 0.000 0.000 -0.034 -0.023 -0.002 0.000
H17 -0.133 0.075 -4.263 0.000 0.000 0.000 0.014 0.001 0.019 0.000
H18 0.938 -0.975 -3.297 0.000 0.000 0.000 -0.037 -0.010 0.050 0.000

Sum of the work: 0.331 eV. Energy above the relaxed shape: 0.391 eV